## House of single atoms of Be and O, Be8O8, calculated

Start (Å):
O -3.35 -0.05 0.01
Be -1.75 -0.10 -0.03
O -0.31 0.03 -0.08
Be 1.32 -0.05 -0.04
O 2.98 -0.06 0.03
Be 3.35 1.18 0.02
O 3.29 2.75 0.04
Be 3.33 4.15 0.05
O 2.36 5.45 -0.07
Be 1.29 6.50 0.04
O 0.06 7.52 -0.01
Be -0.90 6.80 -0.03
O -1.93 5.63 -0.01
Be -3.12 4.51 -0.06
O -3.21 3.16 -0.04
Be -3.38 1.49 -0.08

Relaxed: Be8O8
Energy released: 762 kJ/mol, ±2%

Relaxed positions (Å):
O -2.73 0.55 -0.05
Be -1.49 -0.13 -0.04
O -0.16 -0.64 -0.03
Be 1.21 -0.24 -0.00
O 2.51 0.33 0.02
Be 3.19 1.57 0.03
O 3.71 2.90 0.04
Be 3.31 4.27 0.03
O 2.73 5.57 0.02
Be 1.49 6.25 -0.00
O 0.16 6.76 -0.02
Be -1.21 6.36 -0.03
O -2.50 5.78 -0.05
Be -3.19 4.54 -0.06
O -3.71 3.21 -0.06
Be -3.31 1.85 -0.06